Distorted molecules, computed positions (Å) and forces (kJ/mol/Å, ±0.9). Atoms in the order of the SMILES, hydrogens last

# FC/C=C\C=C\c1ccc(C(F)(F)F)cc1

Energy above the relaxed shape: 152.7 kJ/mol

atom	x (Å)	y (Å)	z (Å)	Fx (kJ/mol/Å)	Fy (kJ/mol/Å)	Fz (kJ/mol/Å)
F1	1.813	-3.956	3.732	-23.2	43.2	0.8
C2	0.862	-3.749	2.740	-31.9	94.0	-105.0
C3	1.618	-3.790	1.366	-118.5	-517.0	632.9
C4	1.519	-2.993	0.410	-45.0	468.8	-432.4
C5	0.855	-1.686	0.388	-167.1	71.5	45.9
C6	0.770	-0.848	-0.701	91.6	-180.2	136.4
C7	0.093	0.444	-0.761	70.1	-162.2	-39.6
C8	-0.036	1.054	-1.977	21.9	61.1	-189.1
C9	-0.666	2.280	-2.189	88.1	-80.1	-93.5
C10	-1.137	2.940	-1.119	-46.4	-263.6	463.6
C11	-1.821	4.166	-1.156	-217.0	488.7	-264.0
F12	-2.622	4.309	-2.260	-16.5	-111.8	-13.4
F13	-2.633	4.566	-0.172	68.5	-101.9	70.0
F14	-0.975	5.196	-1.372	89.2	13.8	75.4
C15	-1.075	2.320	0.179	208.3	-269.9	-313.8
C16	-0.443	1.037	0.330	-149.9	306.7	200.6
H17	0.351	-2.723	2.809	81.7	-145.0	54.1
H18	0.084	-4.553	2.923	85.8	83.5	-75.8
H19	2.117	-4.754	1.275	20.8	30.5	-24.3
H20	2.016	-3.253	-0.489	50.6	-9.8	-84.5
H21	0.243	-1.469	1.317	88.1	9.2	-116.6
H22	1.327	-1.237	-1.555	-25.1	51.2	-18.7
H23	0.428	0.572	-2.825	-9.7	-9.1	-14.5
H24	-0.751	2.736	-3.156	8.9	-13.3	-34.7
H25	-1.464	2.749	1.007	-116.0	147.7	220.0
H26	-0.349	0.669	1.366	-7.3	-5.9	-79.5

# CC(=O)Cc1cc(Br)n[nH]1

Energy above the relaxed shape: 23.2 kJ/mol

atom	x (Å)	y (Å)	z (Å)	Fx (kJ/mol/Å)	Fy (kJ/mol/Å)	Fz (kJ/mol/Å)
C1	-1.227	-1.644	-2.146	-126.3	6.8	211.9
C2	-0.903	-0.420	-1.309	-65.6	30.3	-56.3
O3	-1.634	0.561	-1.314	63.7	-64.5	18.5
C4	0.415	-0.494	-0.548	-156.2	-32.5	77.3
C5	0.485	0.419	0.634	73.6	3.1	11.2
C6	1.290	0.310	1.755	-76.7	115.6	39.6
C7	0.996	1.502	2.479	11.8	24.6	-17.8
Br8	1.728	2.030	4.131	-11.3	-14.1	-30.5
N9	0.134	2.319	1.848	79.5	-135.5	44.5
N10	-0.137	1.611	0.737	-182.8	106.8	-149.1
H11	-0.375	-1.953	-2.648	167.3	-68.4	-97.1
H12	-1.511	-2.471	-1.430	13.0	77.5	-82.1
H13	-2.011	-1.431	-2.848	-39.6	2.7	-7.8
H14	0.531	-1.538	-0.212	19.7	41.8	-14.6
H15	1.154	-0.283	-1.287	81.1	16.2	-45.0
H16	1.964	-0.466	2.024	23.2	-33.4	11.3
H17	-0.888	1.971	0.098	125.5	-77.0	85.8

# C=CCc1cc(CC=C)on1

Energy above the relaxed shape: 180.8 kJ/mol

atom	x (Å)	y (Å)	z (Å)	Fx (kJ/mol/Å)	Fy (kJ/mol/Å)	Fz (kJ/mol/Å)
C1	1.908	3.255	0.437	283.4	13.2	56.2
C2	0.662	2.963	0.316	-428.2	111.5	-247.4
C3	-0.240	2.384	1.335	753.0	-800.1	-219.2
C4	-0.755	1.011	0.821	-474.3	221.5	86.9
C5	-0.179	-0.085	0.274	172.0	-219.4	-67.0
C6	-1.180	-0.962	-0.037	-20.6	-46.2	-109.8
C7	-1.180	-2.345	-0.680	-172.4	99.8	321.8
C8	0.089	-3.037	-0.601	50.1	6.8	441.6
C9	0.782	-3.412	-1.614	140.2	-8.5	-221.4
O10	-2.409	-0.419	0.202	258.1	61.2	93.0
N11	-2.117	0.830	0.814	77.5	108.9	-3.3
H12	2.395	3.758	-0.380	36.1	-1.4	3.1
H13	2.497	2.956	1.319	-30.6	33.5	-44.3
H14	0.098	3.293	-0.663	117.0	-64.6	176.8
H15	-0.892	2.920	1.710	-641.2	501.3	284.8
H16	0.436	2.074	2.185	-52.4	42.6	-46.5
H17	0.881	-0.266	0.174	-13.5	-11.9	-14.0
H18	-2.029	-2.820	-0.099	98.2	-13.4	-71.7
H19	-1.479	-2.271	-1.656	-88.5	27.4	-245.4
H20	0.503	-3.150	0.456	-54.4	-11.9	-138.7
H21	0.472	-3.125	-2.583	-66.2	-0.2	-99.3
H22	1.764	-3.814	-1.641	56.7	-50.3	64.1